Calculated geometry (gas phase, Å, at the energy minimum):

C1CC[C@@H]2N[C@@H]3CCCC[C@@H]3C[C@H]2C1, C13H23N:

Rotational constants (GHz): 1.499, 0.438, 0.387

37
C1CC[C@@H]2N[C@@H]3CCCC[C@@H]3C[C@H]2C1 C13H23N
C -1.45 2.55 -0.77
H -1.38 -1.63 -1.12
H -0.83 3.21 -1.38
H -1.68 -1.92 0.59
H 2.82 -3.71 -0.09
H -0.78 0.64 1.88
C 2.53 -0.29 -0.59
C 3.11 -1.69 -0.79
C 2.42 -2.71 0.10
C 0.91 -2.69 -0.11
H 0.56 -1.00 1.15
N 0.50 1.07 -0.67
H 2.64 -2.48 1.15
H -2.39 -0.02 2.05
C -2.32 2.09 1.54
H 0.71 1.42 0.26
C -1.49 3.03 0.68
H 2.74 0.04 0.44
C -1.78 0.66 1.45
H 0.68 -3.01 -1.13
H -2.47 2.60 -1.18
H -2.77 0.15 -0.37
H 4.18 -1.68 -0.61
C 1.03 -0.28 -0.80
H 0.42 -3.40 0.56
C -0.95 1.12 -0.90
H -3.36 2.10 1.18
C -1.74 0.16 0.00
C 0.34 -1.30 0.11
C -1.17 -1.25 -0.11
H 0.83 -0.59 -1.84
H -1.09 0.80 -1.94
H -2.34 2.42 2.57
H -1.89 4.04 0.72
H 2.99 0.43 -1.26
H -0.47 3.09 1.08
H 2.97 -1.98 -1.84

C1CC[C@@H]2N[C@@H]3CCCC[C@H]3C[C@H]2C1, C13H23N:

Rotational constants (GHz): 1.702, 0.398, 0.339

37
C1CC[C@@H]2N[C@@H]3CCCC[C@H]3C[C@H]2C1 C13H23N
C 2.20 1.08 1.60
H 2.01 -1.42 0.37
H 1.46 4.42 1.09
H -3.23 -2.75 -2.21
H -0.63 -3.06 0.51
H 0.15 3.08 -0.82
C -2.53 -2.46 -1.43
H -0.48 1.20 1.44
H -1.82 -0.72 -2.50
C 1.06 -0.89 0.48
C -0.23 -2.84 -0.49
H 0.66 -1.15 1.47
H -3.01 -2.67 -0.47
H 2.31 3.28 0.07
H -1.75 1.41 -0.63
C -1.22 -0.54 -0.46
H -0.63 3.43 0.71
H 0.48 -1.14 -1.57
C 0.07 -1.35 -0.58
H -1.47 -4.34 -1.44
H -3.15 -0.38 -1.40
C 1.30 0.62 0.43
H 3.24 0.98 1.29
C 1.92 2.52 2.03
H 2.80 2.93 2.53
C 0.19 2.88 0.25
H 1.78 0.86 -0.52
C -0.03 1.37 0.45
H 2.06 0.40 2.45
H -1.65 -0.76 0.53
N -0.90 0.87 -0.61
C -2.23 -0.96 -1.52
H 1.11 2.54 2.76
H -0.81 -3.13 -2.53
C 1.53 3.36 0.83
C -1.25 -3.28 -1.54
H 0.70 -3.41 -0.59

C1CC[C@@H]2N[C@H]3CCCC[C@@H]3C[C@H]2C1, C13H23N:

Rotational constants (GHz): 1.707, 0.397, 0.339

37
C1CC[C@@H]2N[C@H]3CCCC[C@@H]3C[C@H]2C1 C13H23N
C 0.87 2.46 -1.16
C -1.44 -0.28 0.29
H 0.01 -0.51 1.88
H 2.93 -1.89 0.01
H 0.72 -2.80 2.91
H 0.09 -4.28 2.18
H 2.00 0.35 -0.97
H 1.05 2.03 -2.15
C 0.95 -1.06 0.07
H 0.24 1.79 0.76
C -1.50 3.02 -1.77
H -1.38 2.62 -2.78
H -2.24 3.82 -1.83
C -0.29 -1.04 0.96
H 0.20 4.35 -1.97
H 2.45 -3.85 1.48
C 0.43 -3.26 1.96
H 2.39 -1.36 1.59
C 2.07 -1.88 0.68
H -0.30 4.06 -0.31
H -2.06 0.18 1.06
H 0.65 -1.54 -0.88
C -1.99 1.92 -0.83
H 1.36 -3.83 0.11
H 1.82 2.85 -0.79
H -1.04 -2.97 0.42
C -0.96 0.80 -0.69
C -0.71 -2.46 1.33
C 1.63 -3.29 1.02
C 0.39 1.35 -0.24
C -0.16 3.58 -1.29
H -2.17 2.35 0.16
H -2.94 1.51 -1.18
H -1.57 -2.42 2.00
N 1.42 0.31 -0.14
H -0.81 0.35 -1.67
H -2.08 -0.99 -0.24

C1CC[C@@H]2N[C@@H]3CCCC[C@H]3C[C@H]2SC1, C13H23NS:

Rotational constants (GHz): 1.299, 0.298, 0.253

38
C1CC[C@@H]2N[C@@H]3CCCC[C@H]3C[C@H]2SC1 C13H23NS
C 0.85 0.40 0.70
N 1.05 -0.60 -0.35
C 1.84 3.47 2.00
H 2.38 1.76 0.01
H 0.20 4.72 1.34
H -1.87 -0.04 1.04
H 1.57 1.55 2.92
H 1.12 -3.18 -1.13
C -2.20 -2.78 -2.06
C -1.58 0.39 0.08
H -3.05 -3.46 -2.15
C 2.22 2.00 2.17
C -0.95 -3.56 -1.64
H -3.37 -1.09 -1.41
H -1.07 -0.29 -1.89
H 0.58 -0.07 1.65
C -2.50 -1.66 -1.08
S -0.78 2.57 1.45
C 2.16 1.16 0.90
H 2.67 4.02 1.54
H 0.83 3.66 0.09
H 3.23 1.97 2.58
H -2.41 1.01 -0.26
H 1.70 3.91 2.99
C 0.24 -2.62 -1.47
H 1.89 -1.12 -0.16
H -0.09 1.75 -0.67
C 0.59 3.72 1.16
H -2.76 -2.09 -0.10
C -0.34 1.26 0.27
H 2.95 0.40 0.94
H 0.50 -2.16 -2.43
H -1.15 -4.07 -0.70
C -1.31 -0.73 -0.91
H -0.72 -4.33 -2.38
H -2.04 -2.35 -3.06
H -0.32 -1.98 0.50
C -0.08 -1.52 -0.48

C1CC[C@@H]2N[C@@H]3CCNC[C@@H]3C[C@@H]2OC1, C12H22N2O:

Rotational constants (GHz): 1.245, 0.396, 0.359

37
C1CC[C@@H]2N[C@@H]3CCNC[C@@H]3C[C@@H]2OC1 C12H22N2O
N 0.93 1.56 0.06
C 1.42 -0.45 -3.15
H -1.26 0.51 3.33
H 2.50 1.14 -1.19
H -1.46 1.88 -0.62
C 0.11 -0.37 1.42
H -3.75 0.72 2.81
C -1.54 1.10 0.13
H -2.21 -0.95 3.58
C -0.19 1.03 0.86
N 1.72 -1.76 -2.59
H 1.64 1.89 0.69
H 0.82 -0.58 -4.05
C -1.85 -0.26 2.82
H -0.26 0.11 -1.95
H -3.52 -0.48 1.55
H -3.57 1.70 0.52
C -2.68 1.44 1.09
C -3.03 0.34 2.08
H 2.37 -0.01 -3.48
H 3.49 -1.25 -1.65
H -2.40 2.35 1.64
C 0.73 0.50 -2.18
C 0.67 -1.31 0.37
H 2.66 -2.64 -0.95
H 0.86 -0.26 2.22
H 0.85 -2.24 -2.39
H -0.26 1.72 1.70
H 0.59 1.49 -2.62
H 0.91 -2.26 0.84
H -1.77 0.16 -0.38
O -1.04 -1.03 1.95
C 1.90 -0.72 -0.30
C 1.56 0.65 -0.90
C 2.50 -1.64 -1.37
H -0.12 -1.51 -0.37
H 2.66 -0.56 0.47

C1CC[C@@H]2N[C@H]3CCNC[C@@H]3C[C@@H]2OC1, C12H22N2O:

Rotational constants (GHz): 1.491, 0.353, 0.319

37
C1CC[C@@H]2N[C@H]3CCNC[C@@H]3C[C@@H]2OC1 C12H22N2O
H -1.31 4.08 2.40
C 2.08 -2.67 -1.85
H 1.44 -0.91 1.05
C -1.18 3.02 2.17
C 0.94 -0.19 -0.94
C 2.11 -2.42 -0.35
H 1.46 -0.15 -1.90
H -1.93 1.33 -0.48
H 1.37 -3.06 0.13
H 3.09 -2.71 0.04
H 0.30 0.86 1.50
H -2.32 -1.13 -0.24
H 2.48 -3.66 -2.06
N 0.70 1.21 -0.57
H 0.33 -3.56 -2.79
C -1.35 -0.68 0.00
C -0.12 1.39 0.62
H 1.58 1.69 -0.46
N -2.48 2.45 1.84
C -2.38 1.02 1.57
O -0.33 -2.23 -1.45
H -3.13 2.61 2.60
C -0.24 2.86 0.98
C -0.42 -0.85 -1.19
H 0.74 3.27 1.22
H 2.79 -0.41 0.06
H 2.73 -1.95 -2.36
C 1.84 -0.95 0.03
C -1.50 0.79 0.36
C 0.64 -2.58 -2.42
H -0.94 -1.24 0.85
H -3.38 0.63 1.38
H -0.86 -0.34 -2.06
H 0.59 -1.88 -3.26
H -1.97 0.46 2.43
H -0.73 2.54 3.05
H -0.64 3.40 0.12